# Reaction enthalpies from bond strengths, calculated (isolated molecules, 298.15 K, bond dissociation enthalpies in kcal/mol, ±0.4 kcal/mol)

CCC(O)CF + methane, C → CC(C)C(O)CF + hydrogen, [H][H]: ΔH 11.9 kcal/mol
  broken: C-H in CCC(O)CF 100.1, C-H in methane, C 104.7
  formed: C-C in CC(C)C(O)CF 88.8, H-H in hydrogen, [H][H] 104.1

CCC(O)CS + hydrogen sulfide, S → OC(CS)CCS + hydrogen, [H][H]: ΔH 13.2 kcal/mol
  broken: C-H in CCC(O)CS 101.5, S-H in hydrogen sulfide, S 90.9
  formed: C-S in OC(CS)CCS 75.1, H-H in hydrogen, [H][H] 104.1

CCC(O)OC(C)=O + hydrogen sulfide, S → CC(=O)OC(O)CS + methane, C: ΔH 1.6 kcal/mol
  broken: C-C in CCC(O)OC(C)=O 92.2, S-H in hydrogen sulfide, S 90.9
  formed: C-S in CC(=O)OC(O)CS 76.8, C-H in methane, C 104.7

CCCC(O)O + hydrogen bromide, Br → OC(O)CBr + ethane, CC: ΔH 4.5 kcal/mol
  broken: C-C in CCCC(O)O 90.0, Br-H in hydrogen bromide, Br 87.2
  formed: C-Br in OC(O)CBr 71.7, C-H in ethane, CC 101.0

CCCC(O)OC + hydrogen sulfide, S → COC(O)CS + ethane, CC: ΔH 1.8 kcal/mol
  broken: C-C in CCCC(O)OC 90.0, S-H in hydrogen sulfide, S 90.9
  formed: C-S in COC(O)CS 78.1, C-H in ethane, CC 101.0

COC(=O)C(O)CN + methane, C → CCC(O)C(=O)OC + ammonia, N: ΔH -5.2 kcal/mol
  broken: C-N in COC(=O)C(O)CN 88.5, C-H in methane, C 104.7
  formed: C-C in CCC(O)C(=O)OC 91.2, N-H in ammonia, N 107.2